Tautomers (calculated, isolated molecules, 298.15 K, ±1.4 to 4 kJ/mol)

{"tautomer_a": "NCN1NN=c2c1cc(CCC1(NO)CCC1)cc2=CN=O", "tautomer_b": "NCn1nnc2c(C=NO)cc(CCC3(NO)CCC3)cc21", "delta_h_a_to_b_kj_per_mol": -226.5, "delta_g_a_to_b_kj_per_mol": -224.7}
{"tautomer_a": "NCN1NN=c2c(CN=O)cc(=CCC3(NO)CCC3)cc21", "tautomer_b": "NCn1nnc2c(C=NO)cc(CCC3(NO)CCC3)cc21", "delta_h_a_to_b_kj_per_mol": -229.3, "delta_g_a_to_b_kj_per_mol": -226.1}
{"tautomer_a": "NCN1NN=c2c(C=NO)cc(=CCC3(NO)CCC3)cc21", "tautomer_b": "NCn1nnc2c(C=NO)cc(CCC3(NO)CCC3)cc21", "delta_h_a_to_b_kj_per_mol": -179.2, "delta_g_a_to_b_kj_per_mol": -175.0}
{"tautomer_a": "NCN1NN=c2c1cc(CCC1(NO)CCC1)cc2=C=NO", "tautomer_b": "NCn1nnc2c(C=NO)cc(CCC3(NO)CCC3)cc21", "delta_h_a_to_b_kj_per_mol": -265.9, "delta_g_a_to_b_kj_per_mol": -260.9}
{"tautomer_a": "C=C(O)Nc1cccnc1Br", "tautomer_b": "CC(=O)Nc1cccnc1Br", "delta_h_a_to_b_kj_per_mol": -104.1, "delta_g_a_to_b_kj_per_mol": -106.7}
{"tautomer_a": "CC(O)=Nc1cccnc1Br", "tautomer_b": "CC(=O)Nc1cccnc1Br", "delta_h_a_to_b_kj_per_mol": -47.1, "delta_g_a_to_b_kj_per_mol": -49.2}
{"tautomer_a": "C=C(O)NCOCOCCCl", "tautomer_b": "CC(=O)NCOCOCCCl", "delta_h_a_to_b_kj_per_mol": -109.3, "delta_g_a_to_b_kj_per_mol": -108.9}
{"tautomer_a": "CC(O)=NCOCOCCCl", "tautomer_b": "CC(=O)NCOCOCCCl", "delta_h_a_to_b_kj_per_mol": -59.3, "delta_g_a_to_b_kj_per_mol": -58.9}
{"tautomer_a": "C=CN1CCC(=C(C)O)C1", "tautomer_b": "C=CN1CCC(C(C)=O)C1", "delta_h_a_to_b_kj_per_mol": -37.0, "delta_g_a_to_b_kj_per_mol": -37.3}
{"tautomer_a": "C=CN1CCC(C(=C)O)C1", "tautomer_b": "C=CN1CCC(C(C)=O)C1", "delta_h_a_to_b_kj_per_mol": -39.2, "delta_g_a_to_b_kj_per_mol": -43.8}
{"tautomer_a": "C=CCC=C(O)OC", "tautomer_b": "C=CCCC(=O)OC", "delta_h_a_to_b_kj_per_mol": -106.9, "delta_g_a_to_b_kj_per_mol": -106.0}
{"tautomer_a": "OC1=CC(O)CCN1S", "tautomer_b": "O=C1CC(O)CCN1S", "delta_h_a_to_b_kj_per_mol": -68.7, "delta_g_a_to_b_kj_per_mol": -69.6}
{"tautomer_a": "CC(N=O)=C1C=CNC=C1", "tautomer_b": "CC(N=O)c1ccncc1", "delta_h_a_to_b_kj_per_mol": -21.9, "delta_g_a_to_b_kj_per_mol": -22.4}
{"tautomer_a": "CC(=NO)c1ccncc1", "tautomer_b": "CC(N=O)c1ccncc1", "delta_h_a_to_b_kj_per_mol": 79.1, "delta_g_a_to_b_kj_per_mol": 78.7}
{"tautomer_a": "CC(=C1C=CC(=N)C=C1)C1CO1", "tautomer_b": "C=C(c1ccc(N)cc1)C1CO1", "delta_h_a_to_b_kj_per_mol": -74.2, "delta_g_a_to_b_kj_per_mol": -71.4}
{"tautomer_a": "C=C(O)NCC(N)O", "tautomer_b": "CC(=O)NCC(N)O", "delta_h_a_to_b_kj_per_mol": -110.5, "delta_g_a_to_b_kj_per_mol": -115.2}
{"tautomer_a": "CC(O)=NCC(N)O", "tautomer_b": "CC(=O)NCC(N)O", "delta_h_a_to_b_kj_per_mol": -55.7, "delta_g_a_to_b_kj_per_mol": -55.2}
{"tautomer_a": "C#CC1CCC(=[N+]([O-])O)C1", "tautomer_b": "C#CC1CCC([N+](=O)[O-])C1", "delta_h_a_to_b_kj_per_mol": -41.2, "delta_g_a_to_b_kj_per_mol": -39.9}
{"tautomer_a": "C=C(O)Nc1nc(C(F)(F)F)c[nH]1", "tautomer_b": "CC(=O)Nc1nc(C(F)(F)F)c[nH]1", "delta_h_a_to_b_kj_per_mol": -116.4, "delta_g_a_to_b_kj_per_mol": -116.6}
{"tautomer_a": "CC(O)=Nc1ncc(C(F)(F)F)[nH]1", "tautomer_b": "CC(=O)Nc1nc(C(F)(F)F)c[nH]1", "delta_h_a_to_b_kj_per_mol": -61.4, "delta_g_a_to_b_kj_per_mol": -63.0}
{"tautomer_a": "C=C(O)N=c1[nH]cc(C(F)(F)F)[nH]1", "tautomer_b": "CC(=O)Nc1nc(C(F)(F)F)c[nH]1", "delta_h_a_to_b_kj_per_mol": -146.3, "delta_g_a_to_b_kj_per_mol": -147.8}
{"tautomer_a": "CC(=O)N=c1[nH]cc(C(F)(F)F)[nH]1", "tautomer_b": "CC(=O)Nc1nc(C(F)(F)F)c[nH]1", "delta_h_a_to_b_kj_per_mol": -37.0, "delta_g_a_to_b_kj_per_mol": -37.1}
{"tautomer_a": "C=C1N=CC=CN1", "tautomer_b": "Cc1ncccn1", "delta_h_a_to_b_kj_per_mol": -101.2, "delta_g_a_to_b_kj_per_mol": -102.1}